Computed enthalpies of isomers of C12H22OS (isolated molecules, 298.15 K, ±1 kJ/mol)

| isomer | relative enthalpy (kJ/mol) |
| --- | --- |
| CS[C@]12CCC[C@H]1O[C@@H](C(C)(C)C)C2 | 0.0 |
| CS[C@]12CCC[C@H]1O[C@H](C(C)(C)C)C2 | 7.1 |
| CS[C@]12CCC[C@@H]1O[C@@H](C(C)(C)C)C2 | 60.1 |
| CS[C@]12CCC[C@@H]1O[C@H](C(C)(C)C)C2 | 66.1 |